Conformers of C=C(C)[C@H]1C[N@@]1CC(=O)O, computed (gas phase, atoms numbered as in the SMILES, hydrogens last, machine-learned potential, ±0.004 eV):

conformer: shape | relative energy (eV)
1: C1-C2-C4-C5 30°; C5-N6-C7-C8 172°; N6-C7-C8-O9 -164°; C7-C8-O10-H21 -2°; hydrogen bond O10-H···N6 1.93 Å | 0.000
2: C1-C2-C4-C5 25°; C5-N6-C7-C8 -102°; N6-C7-C8-O9 165°; C7-C8-O10-H21 3°; hydrogen bond O10-H···N6 1.94 Å | 0.037
3: C1-C2-C4-C5 177°; C5-N6-C7-C8 -127°; N6-C7-C8-O9 173°; C7-C8-O10-H21 2°; hydrogen bond O10-H···N6 1.90 Å | 0.066
4: C1-C2-C4-C5 -165°; C5-N6-C7-C8 168°; N6-C7-C8-O9 -167°; C7-C8-O10-H21 -1°; hydrogen bond O10-H···N6 1.93 Å | 0.087